**Computed reaction energies (gas phase, 298.15 K, ±3 kJ/mol)**

reaction: reaction enthalpy (kJ/mol)
CSc1[nH]ccc1F + hydrogen peroxide, OO = CS(=O)c1[nH]ccc1F + water, O: -208.7
c1cc2conc2nn1 + nitric acid, O[N+](=O)[O-] = O=[N+]([O-])c1cc2conc2nn1 + water, O: -101.2
c1cc2conc2nn1 + chlorine, ClCl = Clc1cc2conc2nn1 + hydrogen chloride, Cl: -114.3
c1cc2conc2nn1 + nitric acid, O[N+](=O)[O-] = O=[N+]([O-])c1cnnc2nocc12 + water, O: -106.3
c1cc2conc2nn1 + chlorine, ClCl = Clc1cnnc2nocc12 + hydrogen chloride, Cl: -117.7
CC(O)C(O)Br + methane, C = CC(O)Br + ethanol, CCO: 37.0
CC(O)C(O)Br = CC(=O)C(O)Br + hydrogen, [H][H]: 70.5
CC(O)C(O)Br + chlorine, ClCl = CC(O)C(O)(Cl)Br + hydrogen chloride, Cl: -112.0
CC(O)C(O)Br + ammonia, N = CC(O)C(N)O + hydrogen bromide, Br: 6.5
CSc1cc(N)on1 + nitric acid, O[N+](=O)[O-] = CSc1noc(N)c1[N+](=O)[O-] + water, O: -134.6
CSc1cc(N)on1 + chlorine, ClCl = CSc1noc(N)c1Cl + hydrogen chloride, Cl: -107.6
CSc1cc(N)on1 + chlorine, ClCl = Nc1cc(SCCl)no1 + hydrogen chloride, Cl: -104.7
CSc1cc(N)on1 + hydrogen peroxide, OO = CS(=O)c1cc(N)on1 + water, O: -193.9
CN(C)CC=NCC=O + methane, C = acetaldehyde, CC=O + CN=CCN(C)C: 8.8
CN(C)CC=NCC=O + hydrogen, [H][H] = CN(C)CCNCC=O: -91.6
CN(C)CC=NCC=O + methylamine, CN = CN=CCN=CCN(C)C + water, O: -9.3
CN(C)CC=NCC=O + hydrogen cyanide, C#N = CN(C)CC=NCC(O)C#N: -64.3
O=CC(=O)c1cccs1 + methane, C = acetaldehyde, CC=O + 2-formylthiophene, O=Cc1cccs1: 10.0
O=CC(=O)c1cccs1 + nitric acid, O[N+](=O)[O-] = O=CC(=O)c1cc([N+](=O)[O-])cs1 + water, O: -112.3
O=CC(=O)c1cccs1 + hydrogen peroxide, OO = O=C(O)C(=O)c1cccs1 + water, O: -370.1
O=CC(=O)c1cccs1 + nitric acid, O[N+](=O)[O-] = O=CC(=O)c1sccc1[N+](=O)[O-] + water, O: -93.7
FC1CCC(Cl)C1 + chlorine, ClCl = FC1CC(Cl)CC1Cl + hydrogen chloride, Cl: -117.3
FC1CCC(Cl)C1 = FC1C=CCC1 + hydrogen chloride, Cl: 61.9
FC1CCC(Cl)C1 + chlorine, ClCl = FC1CCC(Cl)C1Cl + hydrogen chloride, Cl: -114.7
FC1CCC(Cl)C1 + water, O = OC1CCC(F)C1 + hydrogen chloride, Cl: 20.5
CC(=O)CNCC1CC1 + hydroxylamine, NO = CC(CNCC1CC1)=NO + water, O: -42.5
CC(=O)CNCC1CC1 + hydrogen cyanide, C#N = CC(O)(C#N)CNCC1CC1: -56.1
CC(=O)CNCC1CC1 + methane, C = acetaldehyde, CC=O + CCNCC1CC1: 40.9
CC(=O)CNCC1CC1 + water, O = CC(O)(O)CNCC1CC1: -36.0
C=COCC + water, O = CCOCCO: -23.7
C=COCC + chlorine, ClCl = C=COCCCl + hydrogen chloride, Cl: -112.9
C=COCC + hydrogen chloride, Cl = CCOCCCl: -41.5
C=COCC + water, O = CCOC(C)O: -67.0
O=C1OCCC1[SiH3] + chlorine, ClCl = O=C1OCCC1([SiH3])Cl + hydrogen chloride, Cl: -108.6
O=C1OCCC1[SiH3] + chlorine, ClCl = O=C1OCC(Cl)C1[SiH3] + hydrogen chloride, Cl: -121.0
CC(C)(C)c1cnoc1 + methane, C = isobutane, CC(C)C + Cc1cnoc1: 19.2
CC(C)(C)c1cnoc1 + nitric acid, O[N+](=O)[O-] = CC(C)(C)c1cnoc1[N+](=O)[O-] + water, O: -82.9
CC(C)(C)c1cnoc1 + nitric acid, O[N+](=O)[O-] = CC(C)(C)c1conc1[N+](=O)[O-] + water, O: -85.1
CC(C)(C)c1cnoc1 + chlorine, ClCl = CC(C)(C)c1cnoc1Cl + hydrogen chloride, Cl: -108.0
COC1CCC(=O)N1 + chlorine, ClCl = O=C1CCC(OCCl)N1 + hydrogen chloride, Cl: -129.7
COC1CCC(=O)N1 + chlorine, ClCl = COC1(Cl)CCC(=O)N1 + hydrogen chloride, Cl: -137.6